Computed geometry (isolated molecules, Å, at the energy minimum):

C[Si](C)(C)[C@H]1CO[C@H](NO)N1, C6H16N2O2Si:

Rotational constants (GHz): 1.624, 0.537, 0.484

27
C[Si](C)(C)[C@H]1CO[C@H](NO)N1
H -2.403 -2.704 -0.248
H 0.339 -2.421 2.117
H 0.422 -3.640 0.849
C 0.289 -1.749 -1.840
H 0.520 3.873 1.178
C -2.114 -1.696 0.053
O 1.730 2.049 0.215
C 1.634 0.656 0.543
H -1.984 3.512 0.482
C 0.636 -2.596 1.082
H -0.343 0.551 1.351
N -0.157 3.199 0.839
H 1.716 -2.457 1.016
O -1.193 4.015 0.278
H 0.598 3.117 -1.137
H -0.096 1.024 -1.515
H 0.124 -2.791 -2.116
H -0.266 -1.136 -2.552
H 1.352 -1.540 -1.970
C 0.469 2.479 -0.261
H 2.260 0.099 -0.161
C 0.148 0.319 0.403
H 2.011 0.500 1.552
H -2.643 -0.987 -0.585
N -0.325 1.321 -0.573
Si -0.272 -1.453 -0.081
H -2.455 -1.542 1.078

C[Si](C)(C)[C@H]1CO[C@@H](NO)N1, C6H16N2O2Si:

Rotational constants (GHz): 1.694, 0.549, 0.526

27
C[Si](C)(C)[C@H]1CO[C@@H](NO)N1
H -1.164 -2.159 1.883
H 0.403 -2.945 1.696
N -0.292 0.925 1.224
C -0.499 -2.638 1.164
Si -0.090 -1.470 -0.229
H -0.280 4.162 1.333
H 1.463 -0.189 1.197
O 1.208 2.347 0.152
H 2.311 0.873 -0.762
H -2.071 -1.880 -1.640
H -1.159 1.004 0.702
H 0.685 1.130 -1.436
C 0.290 2.240 1.263
H 0.859 2.404 2.180
H 1.402 -1.554 -2.212
C 0.675 0.098 0.491
H -2.404 -0.590 -0.494
N -0.720 3.257 1.202
C -1.642 -1.000 -1.158
H 2.080 -2.484 -0.875
O -1.287 3.274 -0.102
H 0.762 -3.151 -1.834
H -0.991 -3.538 0.793
C 1.154 -2.233 -1.394
C 1.273 1.083 -0.513
H -0.521 3.292 -0.695
H -1.444 -0.262 -1.937

COCCC[C@H](Br)[Si](C)(C)C, C8H19BrOSi:

Rotational constants (GHz): 0.762, 0.456, 0.350

30
COCCC[C@H](Br)[Si](C)(C)C
H -0.357 -0.984 -0.037
C 1.407 -1.437 -2.009
Br -2.198 -0.283 -1.524
C 2.746 -2.751 -0.625
H -3.506 -0.152 1.364
H 3.445 -2.681 0.204
C 0.999 -0.009 -2.294
H 0.943 1.748 1.951
C 0.462 0.724 -1.067
C 0.158 1.120 2.373
H 1.901 -3.382 -0.331
H 0.137 1.724 -1.363
H 3.247 -3.216 -1.479
H -2.289 -1.054 2.267
H 0.244 -0.021 -3.082
H -2.717 2.546 -0.037
H -1.124 3.240 0.274
H -2.964 0.428 2.942
H -2.315 3.161 1.568
H 0.596 0.147 2.604
H 1.870 -1.883 -2.897
O 2.323 -1.444 -0.933
C -1.919 2.629 0.701
H -0.161 1.572 3.313
C -0.662 0.024 -0.321
C -2.640 -0.052 2.017
H 1.862 0.539 -2.676
Si -1.293 0.947 1.206
H 1.279 0.847 -0.351
H 0.531 -2.048 -1.757

O/C=C/C=C/[SiH3], C4H8OSi:

Rotational constants (GHz): 20.769, 0.832, 0.807

14
O/C=C/C=C/[SiH3]
H -2.462 -1.751 -2.299
H 0.622 1.944 -0.007
H 2.469 -0.161 1.274
H -3.513 -1.418 -0.189
Si -2.203 -1.558 -0.857
H -1.463 0.902 -0.886
O 3.006 1.784 1.223
C 0.939 0.958 0.317
C 0.060 -0.163 0.058
H 0.417 -1.133 0.397
C -1.135 -0.081 -0.558
C 2.117 0.803 0.937
H 2.657 2.623 0.913
H -1.512 -2.750 -0.324

O/C=C\C=C\[SiH3], C4H8OSi:

Rotational constants (GHz): 9.788, 1.004, 0.920

14
O/C=C\C=C\[SiH3]
C -0.509 -1.141 0.096
H 2.945 1.683 1.194
H -3.164 -1.865 0.189
H -0.358 0.848 -0.516
H -0.030 -1.933 0.667
C 1.372 0.347 0.713
H 1.841 -0.444 1.281
C 0.116 0.052 0.054
C 2.009 1.528 0.679
Si -2.113 -1.461 -0.767
H -2.526 -0.217 -1.448
H 0.782 2.492 -0.415
H -1.978 -2.541 -1.765
O 1.614 2.653 0.037